Calculated positions (Å) and forces (kcal/mol/Å, ±0.2), a distorted molecule. Atoms in the order of the SMILES, hydrogens last

# COC(CS)(OC)[N+](=O)[O-]

Energy above the relaxed shape: 72.9 kcal/mol

atom x y z Fx Fy Fz
C1 1.775 1.522 -0.127 -66.8 67.7 -39.9
O2 0.391 1.310 0.133 -2.2 97.0 51.5
C3 -0.186 0.238 -0.189 -40.0 -127.4 54.7
C4 -1.757 0.118 0.378 156.6 87.4 71.0
S5 -1.705 0.233 2.232 0.1 -9.5 0.2
O6 0.659 -0.846 0.301 -18.5 109.0 -12.0
C7 0.057 -2.013 0.298 87.9 -139.5 -85.2
N8 -0.309 0.082 -1.658 87.4 -34.1 -108.9
O9 -1.062 0.844 -2.246 2.7 -17.4 12.8
O10 0.633 -0.664 -2.307 -84.7 58.4 56.2
H11 1.908 2.605 0.006 6.8 -16.8 4.5
H12 2.393 0.894 0.335 52.1 -51.3 57.9
H13 1.773 1.281 -1.129 28.4 -1.3 -58.3
H14 -2.085 -0.775 0.161 -56.7 -94.1 -35.2
H15 -2.108 1.035 0.128 -48.4 43.8 -37.6
H16 -0.951 1.339 2.444 -5.4 -7.5 -13.6
H17 -0.262 -2.372 -0.779 9.0 14.4 45.7
H18 0.957 -2.724 0.606 -40.7 18.4 -21.6
H19 -0.611 -2.288 0.997 -67.4 2.7 57.8

Bond to hydrogen, length, relaxed length, force on H away from its neighbour:
C1–H11 1.099 1.084 -15.2
C1–H12 0.995 1.087 91.6
C1–H13 1.031 1.090 56.9
C4–H14 0.976 1.088 113.0
C4–H15 1.013 1.084 65.7
S5–H16 1.355 1.337 -11.3
C7–H17 1.179 1.089 -48.6
C7–H18 1.188 1.084 -47.5
C7–H19 1.005 1.088 84.2